# Calculated deprotonation enthalpies (isolated molecules, 298.15 K, machine-learned potential, ±0.4 kcal/mol)

## CC(N)CC[N+](=O)[O-]

ion formed: atom; deprotonation enthalpy (kcal/mol)
CC(N)C[CH-][N+](=O)[O-]: C; 352.4
CC([NH-])CC[N+](=O)[O-]: N; 382.5

## CC(O)CCCN

CC([O-])CCCN: O; 369.5

## CC(O)CCCl

CC([O-])CCCl: O; 367.1

## CC(O)CCF

CC([O-])CCF: O; 369.2

## CC(O)CCN(C)C

CC([O-])CCN(C)C: O; 376.4

## CC(O)CCS

CC(O)CC[S-]: S; 343.6

## CC(O)CCS(C)(=O)=O

CC([O-])CCS(C)(=O)=O: O; 358.9
[CH2-]S(=O)(=O)CCC(C)O: C; 360.2
CC(O)C[CH-]S(C)(=O)=O: C; 360.5

## CC(S)CCBr

CC([S-])CCBr: S; 345.3